Computed positions (Å) and forces (meV/Å, ±9), distorted molecules. Atoms in the order of the SMILES, hydrogens last

# C=CC/C=C(\C)C#CC

Energy above the relaxed shape: 868 meV

{"atoms": ["C", "C", "C", "C", "C", "C", "C", "C", "C", "H", "H", "H", "H", "H", "H", "H", "H", "H", "H", "H", "H"],
 "positions": [[1.142, -0.373, -2.837], [-0.06, -0.94, -2.915], [-1.116, -0.893, -1.842], [-0.81, 0.05, -0.721], [-0.304, -0.281, 0.479], [0.06, -1.677, 0.905], [-0.09, 0.659, 1.37], [0.155, 1.56, 2.318], [0.42, 2.565, 3.342], [1.447, 0.185, -1.962], [1.849, -0.457, -3.65], [-0.327, -1.493, -3.809], [-2.059, -0.592, -2.305], [-1.283, -1.905, -1.47], [-0.997, 1.1, -0.913], [1.094, -1.699, 1.248], [-0.046, -2.392, 0.095], [-0.565, -1.992, 1.74], [1.182, 2.217, 4.036], [-0.482, 2.783, 3.912], [0.768, 3.492, 2.891]],
 "forces": [[20.0, 15.0, 26.0], [-7.0, -3.0, -18.0], [-14.0, 13.0, 1.0], [-220.0, -176.0, -605.0], [-725.0, -3552.0, -3157.0], [9.0, -306.0, -115.0], [2434.0, 9583.0, 9660.0], [-1471.0, -5568.0, -5747.0], [-28.0, 12.0, -30.0], [-4.0, -8.0, -15.0], [-3.0, -1.0, -1.0], [3.0, -5.0, 0.0], [-6.0, -1.0, -14.0], [0.0, 7.0, 0.0], [9.0, -6.0, 22.0], [-11.0, 17.0, -10.0], [6.0, -32.0, 9.0], [-5.0, 9.0, -6.0], [21.0, -22.0, 14.0], [-13.0, -1.0, -1.0], [4.0, 22.0, -11.0]]}

# F[C@H]1CC[C@H]1[C@H]1CO1

Energy above the relaxed shape: 335 meV

{"atoms": ["F", "C", "C", "C", "C", "C", "C", "O", "H", "H", "H", "H", "H", "H", "H", "H", "H"],
 "positions": [[1.224, 0.895, -1.934], [0.171, 1.197, -1.094], [-1.123, 0.414, -1.291], [-1.249, 0.372, 0.252], [0.269, 0.668, 0.348], [1.134, -0.556, 0.465], [0.763, -1.554, 1.388], [0.58, -1.803, 0.035], [0.026, 2.276, -1.127], [-1.915, 0.879, -1.87], [-0.9, -0.578, -1.675], [-1.589, -0.567, 0.679], [-1.841, 1.192, 0.648], [0.59, 1.395, 1.094], [2.165, -0.418, 0.163], [-0.039, -1.536, 2.052], [1.653, -2.213, 1.823]],
 "forces": [[-14.0, -5.0, 19.0], [-9.0, 74.0, 24.0], [-2.0, 9.0, 7.0], [28.0, -28.0, -24.0], [-9.0, 106.0, -381.0], [-25.0, 1513.0, -945.0], [4196.0, -3412.0, 2160.0], [-716.0, 10.0, -1020.0], [-2.0, -2.0, -23.0], [-8.0, 9.0, -6.0], [0.0, -10.0, -5.0], [-23.0, 4.0, -4.0], [-10.0, 13.0, 10.0], [22.0, -12.0, 30.0], [28.0, -55.0, 193.0], [-1568.0, 355.0, 658.0], [-1889.0, 1430.0, -696.0]]}